Calculated conformers (gas phase, atoms numbered as in the SMILES, hydrogens last, ±0.4 kJ/mol):

**CC(=O)[C@]1(CN2COC[C@@H](F)C2)CCCS[C@@H]1O**

conformer: shape | relative energy (kJ/mol)
1: C1-C2-C4-C5 131°; C2-C4-C5-N6 -56°; C4-C5-N6-C7 121°; S16-C17-O18-H38 53°; C2 on C4 equatorial; C5 on C4 axial; O18 on C17 axial; C5 on N6 axial; F11 on C10 axial | 0.00
2: C1-C2-C4-C5 140°; C2-C4-C5-N6 -84°; C4-C5-N6-C7 -167°; S16-C17-O18-H38 50°; C2 on C4 equatorial; C5 on C4 axial; O18 on C17 axial; C5 on N6 axial; F11 on C10 equatorial | 1.28
3: C1-C2-C4-C5 49°; C2-C4-C5-N6 78°; C4-C5-N6-C7 -79°; S16-C17-O18-H38 173°; C2 on C4 equatorial; C5 on C4 axial; O18 on C17 axial; C5 on N6 axial; F11 on C10 equatorial; hydrogen bond O18-H···O3 1.94 Å | 5.99
4: C1-C2-C4-C5 -54°; C2-C4-C5-N6 -51°; C4-C5-N6-C7 -95°; S16-C17-O18-H38 45°; C2 on C4 equatorial; C5 on C4 axial; O18 on C17 axial; C5 on N6 axial; F11 on C10 equatorial | 10.21
5: C1-C2-C4-C5 -97°; C2-C4-C5-N6 62°; C4-C5-N6-C7 -102°; S16-C17-O18-H38 -148°; C2 on C4 axial; C5 on C4 equatorial; O18 on C17 equatorial; C5 on N6 axial; F11 on C10 equatorial; hydrogen bond O18-H···N6 1.90 Å | 12.26

**O=C(S)/C=C\[C@H](O)c1ccc([N+](=O)[O-])cc1**

1: O1-C2-S3-H17 0°; O1-C2-C4-C5 19°; C4-C5-C6-O7 -74°; C5-C6-O7-H21 72°; C5-C6-C8-C9 -60°; hydrogen bond O7-H···O1 2.02 Å | 0.00
2: O1-C2-S3-H17 0°; O1-C2-C4-C5 -9°; C4-C5-C6-O7 -145°; C5-C6-O7-H21 177°; C5-C6-C8-C9 -101° | 2.14
3: O1-C2-S3-H17 0°; O1-C2-C4-C5 -15°; C4-C5-C6-O7 -136°; C5-C6-O7-H21 69°; C5-C6-C8-C9 -81° | 2.96

**C#C[C@H]1CC[C@](F)([C@@](C)(COC)C(C)(C)C)[C@H](C(=O)OC)C1**

1: C5-C6-C8-C9 166°; C6-C8-C10-O11 -76°; C8-C10-O11-C12 -178°; C6-C8-C13-C14 -81°; C6-C17-C18-O19 -30°; C2 on C3 equatorial; F7 on C6 axial; C8 on C6 equatorial; C18 on C17 axial | 0.00
2: C5-C6-C8-C9 -82°; C6-C8-C10-O11 -80°; C8-C10-O11-C12 175°; C6-C8-C13-C14 45°; C6-C17-C18-O19 -54°; C2 on C3 equatorial; F7 on C6 axial; C8 on C6 equatorial; C18 on C17 axial | 9.04
3: C5-C6-C8-C9 166°; C6-C8-C10-O11 -73°; C8-C10-O11-C12 -175°; C6-C8-C13-C14 -81°; C6-C17-C18-O19 157°; C2 on C3 equatorial; F7 on C6 axial; C8 on C6 equatorial; C18 on C17 axial | 15.29
4: C5-C6-C8-C9 -61°; C6-C8-C10-O11 67°; C8-C10-O11-C12 177°; C6-C8-C13-C14 -40°; C6-C17-C18-O19 -45°; C2 on C3 equatorial; F7 on C6 axial; C8 on C6 equatorial; C18 on C17 axial | 17.10
5: C5-C6-C8-C9 -156°; C6-C8-C10-O11 -54°; C8-C10-O11-C12 -118°; C6-C8-C13-C14 -44°; C6-C17-C18-O19 110°; C2 on C3 equatorial; F7 on C6 axial; C8 on C6 equatorial; C18 on C17 axial | 18.77

**C#C[C@H]1CC[C@@](F)([C@](C)(COC)C(C)(C)C)[C@H](C(=O)OC)C1**

1: C5-C6-C8-C9 47°; C6-C8-C10-O11 150°; C8-C10-O11-C12 173°; C6-C8-C13-C14 161°; C6-C17-C18-O19 -69°; C2 on C3 equatorial; F7 on C6 equatorial; C8 on C6 axial; C18 on C17 axial | 0.00
2: C5-C6-C8-C9 -163°; C6-C8-C10-O11 179°; C8-C10-O11-C12 -176°; C6-C8-C13-C14 -43°; C6-C17-C18-O19 -77°; C2 on C3 equatorial; F7 on C6 equatorial; C8 on C6 axial; C18 on C17 axial | 2.28
3: C5-C6-C8-C9 159°; C6-C8-C10-O11 62°; C8-C10-O11-C12 177°; C6-C8-C13-C14 44°; C6-C17-C18-O19 -72°; C2 on C3 equatorial; F7 on C6 equatorial; C8 on C6 axial; C18 on C17 axial | 3.63
4: C5-C6-C8-C9 -63°; C6-C8-C10-O11 -84°; C8-C10-O11-C12 169°; C6-C8-C13-C14 47°; C6-C17-C18-O19 101° | 12.34
5: C5-C6-C8-C9 -70°; C6-C8-C10-O11 153°; C8-C10-O11-C12 -179°; C6-C8-C13-C14 45°; C6-C17-C18-O19 -64° | 16.16

**COc1cc(C)ccn1**

1: C1-O2-C3-C4 -180° | 0.00
2: C1-O2-C3-C4 -180° | 1.18
3: C1-O2-C3-C4 0° | 17.80